## Enthalpies of isomers, computed (gas phase, 298.15 K)

### C5H7NO3S (±0.009 eV)

| isomer | relative enthalpy (eV) |
| --- | --- |
| C[S@](=O)C[C@](O)(C#N)C=O | 0.019 |
| C[S@](=O)C[C@@](O)(C#N)C=O | 0.000 |

### C7H9NO2 (±0.009 eV)

| isomer | relative enthalpy (eV) |
| --- | --- |
| CO/C=C\[C@H](C=O)CC#N | 0.027 |
| CO/C=C/[C@H](C=O)CC#N | 0.000 |

### C5H7F3O3 (±0.02 eV)

| isomer | relative enthalpy (eV) |
| --- | --- |
| O[C@H](COC(F)(F)F)[C@H]1CO1 | 1.581 |
| O[C@H](C[C@@H]1CO1)OC(F)(F)F | 1.288 |
| OC(O)(C[C@H]1CO1)C(F)(F)F | 1.155 |
| C=CC(O)(O)COC(F)(F)F | 0.747 |
| O=C(CCO)COC(F)(F)F | 0.554 |
| O=C(CCO)[C@H](O)C(F)(F)F | 0.499 |
| O=C[C@H](O)[C@H](O)CC(F)(F)F | 0.452 |
| COCCC(=O)OC(F)(F)F | 0.450 |
| O=C(CO)C[C@H](O)C(F)(F)F | 0.386 |
| CCC(=O)[C@H](O)OC(F)(F)F | 0.202 |
| CC(=O)C[C@H](O)OC(F)(F)F | 0.020 |
| COC(=O)[C@H](O)CC(F)(F)F | 0.000 |

### C11H9FO3 (±0.011 eV)

| isomer | relative enthalpy (eV) |
| --- | --- |
| O=CCOC(=O)/C=C\c1ccc(F)cc1 | 0.188 |
| O=CCOC(=O)/C=C/c1ccc(F)cc1 | 0.000 |

### C15H19ClN2S (±0.013 eV)

| isomer | relative enthalpy (eV) |
| --- | --- |
| C#CC[C@H]([C@@H]1C[C@H](CN)C1)[C@@H]1Cc2csnc2[C@H]1Cl | 0.094 |
| C#CC[C@H]([C@@H]1C[C@@H](CN)C1)[C@H]1Cc2csnc2[C@H]1Cl | 0.011 |
| C#CC[C@H]([C@@H]1C[C@H](CN)C1)[C@@H]1Cc2csnc2[C@@H]1Cl | 0.008 |
| C#CC[C@H]([C@@H]1C[C@H](CN)C1)[C@H]1Cc2csnc2[C@H]1Cl | 0.000 |

### C5H7FO2 (±0.008 eV)

| isomer | relative enthalpy (eV) |
| --- | --- |
| O=C(O)[C@H]1CC[C@H]1F | 0.046 |
| O=C(O)[C@H]1CC[C@@H]1F | 0.000 |